**Reaction energies (calculated, isolated molecules, 298.15 K, from a machine-learned potential, ±0.05 eV)**

reaction,reaction enthalpy (eV)
COc1c(OC(F)(F)F)cc(C(C)C)nc1Nc1cnco1 + O[N+](=O)[O-] → COc1c(OC(F)(F)F)cc(C(C)C)nc1Nc1cnc([N+](=O)[O-])o1 + O,-0.924
COc1c(OC(F)(F)F)cc(C(C)C)nc1Nc1cnco1 + ClCl → COc1c(OC(F)(F)F)cc(C(C)C)nc1Nc1ocnc1Cl + Cl,-1.089
COc1c(OC(F)(F)F)cc(C(C)C)nc1Nc1cnco1 + ClCl → COc1c(OC(F)(F)F)cc(C(C)(C)Cl)nc1Nc1cnco1 + Cl,-1.303
COc1c(OC(F)(F)F)cc(C(C)C)nc1Nc1cnco1 + ClCl → COc1c(OC(F)(F)F)cc(C(C)C)nc1Nc1cnc(Cl)o1 + Cl,-1.067
COc1c(S)ccc(O)c1NC(C)=O + O → CC(=O)O + COc1c(S)ccc(O)c1N,0.210
COc1c(S)ccc(O)c1NC(C)=O + ClCl → CC(=O)Nc1c(O)ccc(S)c1OCCl + Cl,-1.348
COc1c(S)ccc(O)c1NC(C)=O + O[N+](=O)[O-] → COc1c(S)cc([N+](=O)[O-])c(O)c1NC(C)=O + O,-1.099
COc1c(S)ccc(O)c1NC(C)=O + O[N+](=O)[O-] → COc1c(S)c([N+](=O)[O-])cc(O)c1NC(C)=O + O,-1.182
COc1c(S)nn(C(F)F)c1NS(=O)(=O)c1ccccc1 + ClCl → O=S(=O)(Nc1c(OCCl)c(S)nn1C(F)F)c1ccccc1 + Cl,-1.417
COc1c(S)nn(C(F)F)c1NS(=O)(=O)c1ccccc1 + ClCl → COc1c(S)nn(C(F)F)c1NS(=O)(=O)c1ccccc1Cl + Cl,-1.068
COc1c(S)nn(C(F)F)c1NS(=O)(=O)c1ccccc1 + ClCl → COc1c(S)nn(C(F)(F)Cl)c1NS(=O)(=O)c1ccccc1 + Cl,-0.973
COc1c(S)nn(C(F)F)c1NS(=O)(=O)c1ccccc1 + O[N+](=O)[O-] → COc1c(S)nn(C(F)F)c1NS(=O)(=O)c1ccccc1[N+](=O)[O-] + O,-1.093